Bond lengths and angles of C#CCC#CCOc1ccccc1, computed (gas phase, atoms numbered as in the SMILES, hydrogens last)

bond: length (Å)
C1#C2: 1.204
C2-C3: 1.465
C3-C4: 1.464
C4#C5: 1.205
C5-C6: 1.464
C6-O7: 1.416
O7-C8: 1.367
C8:C9: 1.395
C9:C10: 1.385
C10:C11: 1.394
C11:C12: 1.386
C12:C13: 1.395
C13:C8: 1.391
C1-H14: 1.061
C3-H15: 1.091
C3-H16: 1.091
C6-H17: 1.087
C6-H18: 1.093
C9-H19: 1.080
C10-H20: 1.081
C11-H21: 1.080
C12-H22: 1.081
C13-H23: 1.079

angle: value (degrees)
C1-C2-C3: 179.8
C2-C3-C4: 112.6
C3-C4-C5: 179.3
C4-C5-C6: 179.2
C5-C6-O7: 113.4
C6-O7-C8: 117.4
O7-C8-C9: 115.2
O7-C8-C13: 124.6
C9-C8-C13: 120.2
C8-C9-C10: 119.9
C9-C10-C11: 120.5
C10-C11-C12: 119.2
C11-C12-C13: 121.0
C12-C13-C8: 119.1